A relaxed molecule: calculated positions (Å); atoms in the order of the SMILES, hydrogens last

C=C(C)[C@H]1CC[C@@H](c2ccc(C#N)cc2)C1

atom x y z
C1 -2.982 1.752 1.428
C2 -2.639 1.975 0.157
C3 -3.249 3.095 -0.636
C4 -1.634 1.138 -0.582
C5 -0.418 1.937 -1.092
C6 0.696 0.892 -1.318
C7 0.145 -0.444 -0.764
C8 1.179 -1.337 -0.139
C9 1.375 -2.635 -0.609
C10 2.325 -3.472 -0.038
C11 3.097 -3.012 1.027
C12 4.083 -3.867 1.621
N13 4.880 -4.558 2.100
C14 2.911 -1.715 1.514
C15 1.960 -0.893 0.932
C16 -0.978 -0.005 0.182
H17 -2.557 0.944 2.005
H18 -3.711 2.381 1.921
H19 -3.700 2.713 -1.554
H20 -4.015 3.613 -0.064
H21 -2.491 3.821 -0.932
H22 -2.142 0.709 -1.455
H23 -0.643 2.508 -1.991
H24 -0.121 2.650 -0.320
H25 0.961 0.792 -2.369
H26 1.605 1.177 -0.790
H27 -0.315 -0.995 -1.587
H28 0.778 -2.995 -1.436
H29 2.471 -4.475 -0.411
H30 3.514 -1.364 2.340
H31 1.826 0.110 1.316
H32 -1.661 -0.818 0.429
H33 -0.549 0.373 1.113